Computed enthalpies of isomers (gas phase, 298.15 K)

**C12H10FN (±1 kJ/mol)**

isomer: relative enthalpy (kJ/mol)
- C=C(/C=C/c1ccc(F)cc1)CC#N: 0
- C=C(/C=C\c1ccc(F)cc1)CC#N: 22

**C7H18O3Si (±0.9 kJ/mol)**

- CO[C@H](O)[C@@H](O)C[Si](C)(C)C: 0
- CO[C@H](O)[C@H](O)C[Si](C)(C)C: 2

**C12H11NO4 (±3 kJ/mol)**

- N#Cc1ccc(CC(=O)C[C@H](O)C(=O)O)cc1: 0
- O=C(O)C/C=C/C=C/c1ccc([N+](=O)[O-])cc1: 304
- CC(=O)CC(=O)/C=C/c1ccc([N+](=O)[O-])cc1: 329
- CC(=O)O/C=C\C=C\c1ccc([N+](=O)[O-])cc1: 334
- C=C/C=C/C(=O)OCc1ccc([N+](=O)[O-])cc1: 357
- O=C(O)CCC=C=Cc1ccc([N+](=O)[O-])cc1: 362
- C=CC(=O)/C=C\[C@H](O)c1ccc([N+](=O)[O-])cc1: 412
- O=C(/C=C/c1ccc([N+](=O)[O-])cc1)C[C@H]1CO1: 452
- C=CO[C@H](C=O)/C=C/c1ccc([N+](=O)[O-])cc1: 460
- C#CC[C@H](O)C(=O)Cc1ccc([N+](=O)[O-])cc1: 461
- O=C(/C=C/[C@H]1CO1)Cc1ccc([N+](=O)[O-])cc1: 462
- O=C[C@H](/C=C/[C@H]1CO1)c1ccc([N+](=O)[O-])cc1: 496

**C9H12O3 (±2 kJ/mol)**

- CC(=O)CC1=C[C@H](CC(=O)O)C1: 0
- CC(=O)C[C@H]1C=C(OC(C)=O)C1: 30

**C7H5ClS (±1.7 kJ/mol)**

- S=Cc1ccc(Cl)cc1: 0
- ClC=C=Cc1cccs1: 141
- C#CCc1ccc(Cl)s1: 165

**C8H15BrF3N3OS (±1.1 kJ/mol)**

- NN[C@H]1CC[C@@H](Br)[C@H](SCOC(F)(F)F)[C@@H]1N: 0
- NN[C@H]1CC[C@H](Br)[C@@H](SCOC(F)(F)F)[C@@H]1N: 5
- NN[C@H]1CC[C@H](Br)[C@H](SCOC(F)(F)F)[C@@H]1N: 9
- NN[C@H]1CC[C@@H](Br)[C@H](SCOC(F)(F)F)[C@H]1N: 10